# Electron affinities of radicals, computed (isolated molecules, 298.15 K, from a machine-learned potential, ±0.5 kcal/mol)

radical: anion; electron affinity (kcal/mol)
CN(CN([NH])P(C)C)C1(Cl)CN1: CN(CN([NH-])P(C)C)C1(Cl)CN1; 23.9